# Bond strengths, calculated (gas phase, 298.15 K, some bonds left out, ±2 kJ/mol)

## C=C(C)c1cc(=O)[nH]c(=O)[nH]1

bond,radicals formed,bond dissociation enthalpy (kJ/mol)
N-H,C=C(C)C1=CC(=O)[N]C(=O)N1 + [H] (hydrogen atom),508.4
C-H,C=C(C)c1[c]c(=O)[nH]c(=O)[nH]1 + [H] (hydrogen atom),496.7
C-C,C=[C]C + O=c1c[c][nH]c(=O)[nH]1,485.5
C-H,[CH]=C(C)c1cc(=O)[nH]c(=O)[nH]1 + [H] (hydrogen atom),463.0
N-H,C=C(C)C1=CC(=O)NC(=O)[N]1 + [H] (hydrogen atom),420.2
C-C,C=[C]c1cc(=O)[nH]c(=O)[nH]1 + [CH3] (methyl radical),401.0
C-H,[CH2]C(=C)c1cc(=O)[nH]c(=O)[nH]1 + [H] (hydrogen atom),374.5

## CP (methylphosphine)

bond,radicals formed,bond dissociation enthalpy (kJ/mol)
C-H,[CH2]P + [H] (hydrogen atom),410.1
P-H,C[PH] + [H] (hydrogen atom),339.3
C-P,[CH3] (methyl radical) + [PH2],299.9

## C=CC(=O)OCCc1ccccc1

bond,radicals formed,bond dissociation enthalpy (kJ/mol)
C-H,C=CC(=O)OCCc1cc[c]cc1 + [H] (hydrogen atom),472.4
C-H,C=CC(=O)OCCc1[c]cccc1 + [H] (hydrogen atom),472.3
C-H,C=CC(=O)OCCc1c[c]ccc1 + [H] (hydrogen atom),471.0
C-H,[CH]=CC(=O)OCCc1ccccc1 + [H] (hydrogen atom),470.0
C-H,C=[C]C(=O)OCCc1ccccc1 + [H] (hydrogen atom),469.6
C-C,[CH]=C (vinyl radical) + O=[C]OCCc1ccccc1,438.5
C-C,[CH2]COC(=O)C=C + [c]1ccccc1 (phenyl radical),435.5
C-O,C=C[C]=O + [O]CCc1ccccc1,418.5
C-H,C=CC(=O)O[CH]Cc1ccccc1 + [H] (hydrogen atom),411.6
C-O,C=CC([O])=O + [CH2]Cc1ccccc1,380.1
C-H,C=CC(=O)OC[CH]c1ccccc1 + [H] (hydrogen atom),375.2
C-C,[CH2]OC(=O)C=C + [CH2]c1ccccc1 (benzyl radical),324.6

## CC(C)(C)C(N)C(=O)OCC1CC1

bond,radicals formed,bond dissociation enthalpy (kJ/mol)
C-H,CC(C)(C)C(N)C(=O)OCC1[CH]C1 + [H] (hydrogen atom),457.0
C-H,CC(C)(C)C(N)C(=O)OC[C]1CC1 + [H] (hydrogen atom),449.7
C-H,[CH2]C(C)(C)C(N)C(=O)OCC1CC1 + [H] (hydrogen atom),426.5
N-H,CC(C)(C)C([NH])C(=O)OCC1CC1 + [H] (hydrogen atom),421.8
C-O,CC(C)(C)C(N)[C]=O + [O]CC1CC1,414.3
C-C,[CH2]OC(=O)C(N)C(C)(C)C + [CH]1CC1,413.9
C-H,CC(C)(C)C(N)C(=O)O[CH]C1CC1 + [H] (hydrogen atom),405.6
C-C,[CH3] (methyl radical) + C[C](C)C(N)C(=O)OCC1CC1,363.2
C-C,CC(C)(C)[CH]N + O=[C]OCC1CC1,359.9
C-H,CC(C)(C)[C](N)C(=O)OCC1CC1 + [H] (hydrogen atom),340.2
C-N,CC(C)(C)[CH]C(=O)OCC1CC1 + [NH2] (amino radical),338.4
C-C,C[C](C)C (tert-butyl radical) + N[CH]C(=O)OCC1CC1,282.5

## CCc1ccc(SC)cc1

bond,radicals formed,bond dissociation enthalpy (kJ/mol)
C-H,CCc1[c]cc(SC)cc1 + [H] (hydrogen atom),469.9
C-H,CCc1c[c]c(SC)cc1 + [H] (hydrogen atom),468.5
C-C,[CH2]C (ethyl radical) + CSc1cc[c]cc1,429.9
C-H,[CH2]Cc1ccc(SC)cc1 + [H] (hydrogen atom),425.6
C-H,[CH2]Sc1ccc(CC)cc1 + [H] (hydrogen atom),392.0
C-H,C[CH]c1ccc(SC)cc1 + [H] (hydrogen atom),362.3
C-S,CCc1cc[c]cc1 + C[S],361.3
C-C,[CH3] (methyl radical) + [CH2]c1ccc(SC)cc1,320.1
C-S,CCc1ccc([S])cc1 + [CH3] (methyl radical),277.3

## COC(=O)c1ccc2cc(C(C)C)oc2c1

bond,radicals formed,bond dissociation enthalpy (kJ/mol)
C-H,COC(=O)c1ccc2[c]c(C(C)C)oc2c1 + [H] (hydrogen atom),502.4
C-H,COC(=O)c1[c]c2oc(C(C)C)cc2cc1 + [H] (hydrogen atom),484.9
C-H,COC(=O)c1[c]cc2cc(C(C)C)oc2c1 + [H] (hydrogen atom),477.4
C-H,COC(=O)c1c[c]c2cc(C(C)C)oc2c1 + [H] (hydrogen atom),475.4
C-C,COC(=O)c1ccc2c[c]oc2c1 + C[CH]C (isopropyl radical),466.7
C-C,CO[C]=O + CC(C)c1cc2cc[c]cc2o1,455.1
C-H,[CH2]C(C)c1cc2ccc(C(=O)OC)cc2o1 + [H] (hydrogen atom),429.6
C-O,C[O] (methoxy radical) + CC(C)c1cc2ccc([C]=O)cc2o1,419.0
C-H,[CH2]OC(=O)c1ccc2cc(C(C)C)oc2c1 + [H] (hydrogen atom),414.3
C-O,[CH3] (methyl radical) + CC(C)c1cc2ccc(C([O])=O)cc2o1,364.3
C-H,COC(=O)c1ccc2cc([C](C)C)oc2c1 + [H] (hydrogen atom),343.7
C-C,C[CH]c1cc2ccc(C(=O)OC)cc2o1 + [CH3] (methyl radical),309.4

## Cc1cc(Cc2ccccc2)on1

bond,radicals formed,bond dissociation enthalpy (kJ/mol)
C-H,Cc1[c]c(Cc2ccccc2)on1 + [H] (hydrogen atom),507.7
C-H,Cc1cc(Cc2cc[c]cc2)on1 + [H] (hydrogen atom),472.7
C-H,Cc1cc(Cc2[c]cccc2)on1 + [H] (hydrogen atom),472.5
C-H,Cc1cc(Cc2c[c]ccc2)on1 + [H] (hydrogen atom),471.7
C-C,[CH3] (methyl radical) + [c]1cc(Cc2ccccc2)on1,458.7
C-C,Cc1c[c]on1 + [CH2]c1ccccc1 (benzyl radical),414.8
C-H,[CH2]c1cc(Cc2ccccc2)on1 + [H] (hydrogen atom),390.6
C-C,[CH2]c1cc(C)no1 + [c]1ccccc1 (phenyl radical),379.2
C-H,Cc1cc([CH]c2ccccc2)on1 + [H] (hydrogen atom),343.3